**Geometry and vibrations (calculated, isolated molecules, Å, at the energy minimum)**

C#C[C@H](O[C@H]1CN[C@@H](O)C1)[C@]1(OC)CN1, C10H16N2O3:

31
C10H16N2O3
H -2.7791 -0.1636 -0.2589
H 0.7753 -2.9107 1.3512
H -2.8133 -1.9891 -2.2423
N 2.6522 0.9708 1.9647
C -2.3447 -0.0819 -1.2512
C -0.2982 0.1303 -2.4915
H -0.2795 -1.5317 1.7314
C -1.9669 -1.4310 -1.8501
C 0.6479 2.3567 0.4474
H -3.0385 0.4304 -1.9161
O 1.6981 -1.1143 1.2230
H 1.5604 0.7969 -0.6084
H 3.3527 0.2863 2.2276
H 1.4947 0.0537 3.6019
H -0.5180 -1.8042 -3.2393
N -1.0872 -1.0330 -2.9244
H 0.2548 4.5690 0.7434
C 1.4418 0.7746 2.7990
H -0.2854 0.8893 -3.2740
C -1.0117 0.6525 -1.2339
H 0.8839 1.6767 3.0005
C 0.7210 -1.9448 1.8451
H -0.7280 -1.7685 -0.4032
C 0.8685 0.9220 0.2321
H -1.1122 1.7377 -1.2269
C 0.4305 3.5315 0.6013
C 1.5213 0.2464 1.4247
O -1.3695 -2.2963 -0.8925
O -0.3473 0.2436 -0.0288
H 0.9390 -2.0725 2.9064
H 0.7374 -0.1265 -2.2584

Harmonic vibrations (cm^-1): 23, 43, 51, 84, 108, 124, 132, 173, 179, 212, 275, 284, 308, 336, 385, 395, 428, 440, 463, 515, 519, 562, 624, 652, 674, 682, 747, 803, 814, 862, 872, 909, 929, 946, 951, 972, 978, 982, 998, 1004, 1074, 1090, 1103, 1114, 1126, 1147, 1159, 1185, 1211, 1217, 1254, 1267, 1274, 1275, 1294, 1328, 1342, 1349, 1374, 1390, 1400, 1412, 1441, 1466, 1478, 1483, 1507, 1515, 1517, 1524, 2175, 3015, 3032, 3036, 3071, 3078, 3088, 3110, 3114, 3140, 3148, 3151, 3237, 3460, 3519, 3575, 3762
Zero-point energy: 685 kJ/mol
Entropy at 298.15 K (vibrations below 60 cm^-1 counted as 60): 516.4 J/(mol K)
Rotational constants (GHz): 0.952, 0.452, 0.351

C#C[C@H](O[C@@H]1CN[C@H](O)C1)[C@]1(OC)CN1, C10H16N2O3:

31
C10H16N2O3
O -0.2038 0.5206 -0.7496
N -0.3784 -1.0055 2.1703
H -1.3983 -2.9519 1.9525
H -1.5490 0.7055 0.8163
H -0.6816 2.5068 -0.4354
H 1.1120 1.7272 -2.3508
H -2.4957 -1.4897 2.1313
H 1.1944 3.3313 -1.6132
C 0.9484 1.8896 0.9174
H 0.4847 1.3013 1.7065
O 2.4045 -0.0617 0.5496
H -0.5585 -1.9248 -1.8398
C -3.4025 -0.5370 -1.4483
H -1.2571 -3.2020 -0.8160
H 3.1430 1.3586 -1.3363
O 0.1810 -2.0177 0.1019
C -0.3454 -2.6526 -1.0580
H 3.1026 1.6674 1.2268
H 0.4417 -1.5646 2.3814
C 2.3260 1.3515 0.5334
C -1.2487 -0.0088 0.0457
C 0.1941 1.8550 -0.4071
H 1.0396 2.9258 1.2467
C -2.4218 -0.3006 -0.7893
C -1.5310 -1.8847 1.8465
C 1.2626 2.2605 -1.4129
H 0.4210 -3.3413 -1.3989
H 1.6631 -0.4267 0.0501
C -0.7332 -1.2359 0.7904
H -4.2617 -0.7421 -2.0375
N 2.5478 1.9463 -0.7734

Harmonic vibrations (cm^-1): 52, 54, 65, 80, 106, 121, 142, 156, 207, 222, 250, 296, 300, 356, 359, 397, 420, 430, 484, 513, 568, 583, 599, 648, 672, 674, 794, 799, 820, 845, 882, 900, 921, 943, 948, 962, 971, 989, 999, 1028, 1076, 1086, 1100, 1110, 1126, 1144, 1154, 1187, 1218, 1225, 1248, 1255, 1260, 1275, 1312, 1320, 1345, 1348, 1351, 1385, 1401, 1414, 1432, 1463, 1481, 1485, 1501, 1510, 1516, 1517, 2173, 3029, 3034, 3047, 3051, 3064, 3093, 3097, 3108, 3130, 3130, 3154, 3228, 3461, 3516, 3586, 3742
Zero-point energy: 685 kJ/mol
Entropy at 298.15 K (vibrations below 60 cm^-1 counted as 60): 514.6 J/(mol K)
Rotational constants (GHz): 0.927, 0.489, 0.416

C#C[C@H](O[C@H]1CSC[C@H]1[C@H](O)c1ccc(C)cc1)n1cncn1, C17H19N3O2S:

42
C17H19N3O2S
H 1.4574 -1.3580 -3.0089
C -1.1553 -1.1656 -0.6645
H 0.9597 -0.9314 1.3643
H 1.6219 0.7158 -1.3208
H -4.2131 0.2434 3.2437
C 4.1896 -2.5801 1.3943
C 0.6574 -0.7604 -2.5822
C -5.3349 2.6485 2.6488
H -0.7724 0.8970 -1.0789
H 3.7358 -3.4698 -1.8375
H -2.2144 -0.9408 -0.5696
C -0.3018 0.0891 -0.5106
C -3.9864 2.1241 2.2433
N 3.6842 -1.3395 -1.7929
H -1.2305 3.0178 0.4682
H 0.5623 1.4003 0.9427
O 1.7551 -1.1431 -0.4257
H -5.6715 2.1876 3.5756
C -3.1245 2.8932 1.4612
S -0.8186 -1.8022 -2.3375
H 4.6034 -3.2007 2.1509
H 0.4295 0.0559 -3.2665
C 4.2297 -1.0436 -3.7792
C 3.7215 -1.8757 0.5391
C -0.1646 0.5764 0.9419
H 4.4865 -0.5548 -4.7022
H 3.4437 0.0338 -0.3238
C 3.8648 -2.5436 -2.3700
C -2.3307 0.3491 2.2272
H -0.8833 -1.9148 0.0748
H -6.0809 2.4350 1.8822
C -1.8890 2.3977 1.0653
H -5.3098 3.7273 2.7931
N 3.9072 -0.3562 -2.6999
H -3.4196 3.8929 1.1688
C -1.4823 1.1180 1.4373
H -2.0115 -0.6341 2.5403
C 3.1501 -1.0058 -0.4882
C -3.5664 0.8511 2.6234
N 4.2179 -2.3970 -3.6294
C 1.0197 -0.1913 -1.2179
O 0.2641 -0.4455 1.8197

Harmonic vibrations (cm^-1): 19, 20, 26, 32, 44, 49, 73, 78, 88, 99, 130, 140, 160, 201, 209, 240, 286, 305, 313, 318, 346, 351, 410, 418, 463, 478, 500, 530, 545, 556, 593, 646, 665, 669, 681, 688, 690, 698, 727, 746, 773, 797, 809, 833, 853, 858, 865, 880, 893, 911, 932, 961, 965, 967, 990, 1007, 1017, 1026, 1038, 1040, 1045, 1065, 1091, 1110, 1123, 1140, 1161, 1164, 1193, 1198, 1220, 1225, 1231, 1236, 1244, 1256, 1267, 1297, 1311, 1318, 1332, 1348, 1352, 1354, 1376, 1382, 1400, 1418, 1418, 1439, 1451, 1473, 1483, 1497, 1502, 1504, 1547, 1556, 1625, 1666, 2195, 2965, 3037, 3038, 3045, 3056, 3073, 3084, 3105, 3127, 3141, 3146, 3156, 3171, 3178, 3212, 3272, 3275, 3458, 3777
Zero-point energy: 886 kJ/mol
Entropy at 298.15 K (vibrations below 60 cm^-1 counted as 60): 650.0 J/(mol K)
Rotational constants (GHz): 0.558, 0.116, 0.108